**Computed isomers (gas phase, 298.15 K)**

C11H15NO (±1 kJ/mol)

| isomer | ΔH relative to the lowest isomer listed (kJ/mol) |
| --- | --- |
| C/C(=C/CCO)c1ccc(N)cc1 | 1.5 |
| C/C(=C\CCO)c1ccc(N)cc1 | 0.0 |

C7H16NP (±0.8 kJ/mol)

| isomer | ΔH relative to the lowest isomer listed (kJ/mol) |
| --- | --- |
| CCC/C(=N/C)P(C)C | 5.0 |
| CCC/C(=N\C)P(C)C | 0.0 |

C5H7NO4 (±0.8 kJ/mol)

| isomer | ΔH relative to the lowest isomer listed (kJ/mol) |
| --- | --- |
| CC(=O)C[C@H]1O[C@@H]1[N+](=O)[O-] | 0.0 |
| CC(=O)C[C@H]1O[C@H]1[N+](=O)[O-] | 0.4 |

C5H10BN3O4 (±2 kJ/mol)

| isomer | ΔH relative to the lowest isomer listed (kJ/mol) |
| --- | --- |
| OCOCCc1nnc(B(O)O)[nH]1 | 0.0 |
| OCCOB(O)NCc1conn1 | 120.1 |

C14H16O2 (±1.1 kJ/mol)

| isomer | ΔH relative to the lowest isomer listed (kJ/mol) |
| --- | --- |
| C=CC/C=C/C(=O)OCCc1ccccc1 | 0.0 |
| C=CC/C=C\C(=O)OCCc1ccccc1 | 6.1 |

C14H18ClNO (±1.1 kJ/mol)

| isomer | ΔH relative to the lowest isomer listed (kJ/mol) |
| --- | --- |
| NC(=O)[C@H]1CCC[C@H](Cc2cccc(Cl)c2)C1 | 2.3 |
| NC(=O)[C@H]1CCC[C@@H](Cc2cccc(Cl)c2)C1 | 0.0 |